## Computed conformers (isolated molecules, atoms numbered as in the SMILES, hydrogens last, ±0.4 kJ/mol)

### C=C[C@@H](O[C@H](SC(=O)O)N(c1cnon1)c1nnon1)C(C)C

| conformer | shape | energy above the lowest (kJ/mol) |
| --- | --- | --- |
| 1 | C1-C2-C3-O4 121°; C2-C3-O4-C5 -68°; C3-O4-C5-S6 -147°; O4-C5-S6-C7 79°; C5-S6-C7-O8 0° | 0.00 |
| 2 | C1-C2-C3-O4 116°; C2-C3-O4-C5 -69°; C3-O4-C5-S6 -143°; O4-C5-S6-C7 81°; C5-S6-C7-O8 0° | 1.62 |
| 3 | C1-C2-C3-O4 118°; C2-C3-O4-C5 -66°; C3-O4-C5-S6 -142°; O4-C5-S6-C7 73°; C5-S6-C7-O8 5° | 16.37 |
| 4 | C1-C2-C3-O4 120°; C2-C3-O4-C5 -61°; C3-O4-C5-S6 -144°; O4-C5-S6-C7 74°; C5-S6-C7-O8 4° | 18.37 |
| 5 | C1-C2-C3-O4 -33°; C2-C3-O4-C5 -74°; C3-O4-C5-S6 -140°; O4-C5-S6-C7 73°; C5-S6-C7-O8 -175° | 23.62 |

### C=C[C@@H](OC)[C@@H]1CCO[C@@H](N)N1

| conformer | shape | energy above the lowest (kJ/mol) |
| --- | --- | --- |
| 1 | C1-C2-C3-O4 -20°; C2-C3-O4-C5 -78°; C2-C3-C6-C7 170°; O9-C10-N11-H26 59°; C3 on C6 axial; N11 on C10 equatorial | 0.00 |
| 2 | C1-C2-C3-O4 109°; C2-C3-O4-C5 -72°; C2-C3-C6-C7 173°; O9-C10-N11-H26 -173°; C3 on C6 axial; N11 on C10 equatorial | 2.54 |
| 3 | C1-C2-C3-O4 125°; C2-C3-O4-C5 -68°; C2-C3-C6-C7 57°; O9-C10-N11-H26 60°; C3 on C6 axial; N11 on C10 equatorial | 4.87 |
| 4 | C1-C2-C3-O4 -11°; C2-C3-O4-C5 -82°; C2-C3-C6-C7 -70°; O9-C10-N11-H26 -172°; C3 on C6 axial; N11 on C10 equatorial | 5.65 |
| 5 | C1-C2-C3-O4 125°; C2-C3-O4-C5 -72°; C2-C3-C6-C7 -67°; O9-C10-N11-H26 -59°; C3 on C6 axial; N11 on C10 equatorial | 9.46 |